Conformers, computed (isolated molecules, atoms numbered as in the SMILES, hydrogens last, from a machine-learned potential, ±0.4 kJ/mol)

**COC/C(=C\c1ccc(N)cc1)C1CC1**

conformer: shape | ΔE (kJ/mol)
- 1: C1-O2-C3-C4 -179°; O2-C3-C4-C5 -96°; C4-C5-C6-C7 36°; C8-C9-N10-H24 -27°; C3-C4-C13-C14 -153° | 0.0
- 2: C1-O2-C3-C4 -67°; O2-C3-C4-C5 130°; C4-C5-C6-C7 44°; C8-C9-N10-H24 -157°; C3-C4-C13-C14 133° | 4.1
- 3: C1-O2-C3-C4 -179°; O2-C3-C4-C5 139°; C4-C5-C6-C7 -139°; C8-C9-N10-H24 -26°; C3-C4-C13-C14 90° | 7.7
- 4: C1-O2-C3-C4 178°; O2-C3-C4-C5 141°; C4-C5-C6-C7 -139°; C8-C9-N10-H24 28°; C3-C4-C13-C14 93° | 7.8

**COC/C(=C/c1ccc(OC)cc1)C1CC1**

- 1: C1-O2-C3-C4 -69°; O2-C3-C4-C5 119°; C4-C5-C6-C7 34°; C8-C9-O10-C11 179°; C3-C4-C14-C15 -65° | 0.0
- 2: C1-O2-C3-C4 -69°; O2-C3-C4-C5 119°; C4-C5-C6-C7 34°; C8-C9-O10-C11 0°; C3-C4-C14-C15 -65° | 0.1
- 3: C1-O2-C3-C4 175°; O2-C3-C4-C5 120°; C4-C5-C6-C7 36°; C8-C9-O10-C11 180°; C3-C4-C14-C15 -65° | 1.6
- 4: C1-O2-C3-C4 179°; O2-C3-C4-C5 -5°; C4-C5-C6-C7 144°; C8-C9-O10-C11 -1°; C3-C4-C14-C15 136° | 1.7
- 5: C1-O2-C3-C4 179°; O2-C3-C4-C5 -3°; C4-C5-C6-C7 146°; C8-C9-O10-C11 -180°; C3-C4-C14-C15 135° | 1.7